## Bond lengths and angles, calculated (gas phase, atoms numbered as in the SMILES, hydrogens last)

### C#CCBc1ccc(Cl)cc1

bond	length (Å)
C1#C2	1.207
C2-C3	1.463
C3-B4	1.581
B4-C5	1.542
C5:C6	1.404
C6:C7	1.388
C7:C8	1.389
C8-Cl9	1.728
C8:C10	1.391
C10:C11	1.386
C11:C5	1.404

angle	value (degrees)
C1-C2-C3	175.0
C2-C3-B4	102.8
C3-B4-C5	123.2
B4-C5-C6	119.6
B4-C5-C11	122.8
C6-C5-C11	117.5
C5-C6-C7	121.8
C6-C7-C8	118.6
C7-C8-Cl9	119.3
C7-C8-C10	121.5
Cl9-C8-C10	119.2
C8-C10-C11	118.8
C10-C11-C5	121.7

### C#CCCBB(O)O

bond	length (Å)
C1#C2	1.207
C2-C3	1.465
C3-C4	1.546
C4-B5	1.576
B5-B6	1.699
B6-O7	1.364
B6-O8	1.370

angle	value (degrees)
C1-C2-C3	178.7
C2-C3-C4	111.9
C3-C4-B5	108.0
C4-B5-B6	123.2
B5-B6-O7	120.7
B5-B6-O8	121.9
O7-B6-O8	117.4

### C#CCCBC(C)=O

bond	length (Å)
C1#C2	1.206
C2-C3	1.462
C3-C4	1.532
C4-B5	1.563
B5-C6	1.564
C6-C7	1.492
C6=O8	1.231

angle	value (degrees)
C1-C2-C3	178.2
C2-C3-C4	112.1
C3-C4-B5	117.2
C4-B5-C6	122.7
B5-C6-C7	132.9
B5-C6-O8	104.2
C7-C6-O8	122.8

### C#CCCBOc1ccccc1

bond	length (Å)
C1#C2	1.206
C2-C3	1.463
C3-C4	1.533
C4-B5	1.567
B5-O6	1.356
O6-C7	1.377
C7:C8	1.388
C8:C9	1.391
C9:C10	1.390
C10:C11	1.391
C11:C12	1.389
C12:C7	1.388

angle	value (degrees)
C1-C2-C3	178.1
C2-C3-C4	111.6
C3-C4-B5	115.1
C4-B5-O6	117.8
B5-O6-C7	122.7
O6-C7-C8	120.9
O6-C7-C12	118.0
C8-C7-C12	121.1
C7-C8-C9	119.2
C8-C9-C10	120.4
C9-C10-C11	119.7
C10-C11-C12	120.4
C11-C12-C7	119.3

### C#CCCBc1ccc(C(F)(F)F)cc1

bond	length (Å)
C1#C2	1.206
C2-C3	1.463
C3-C4	1.535
C4-B5	1.565
B5-C6	1.551
C6:C7	1.402
C7:C8	1.389
C8:C9	1.390
C9-C10	1.502
C10-F11	1.340
C10-F12	1.336
C10-F13	1.337
C9:C14	1.393
C14:C15	1.387
C15:C6	1.404

angle	value (degrees)
C1-C2-C3	177.2
C2-C3-C4	111.0
C3-C4-B5	113.9
C4-B5-C6	124.2
B5-C6-C7	119.5
B5-C6-C15	122.7
C7-C6-C15	117.7
C6-C7-C8	121.6
C7-C8-C9	119.2
C8-C9-C10	119.9
C8-C9-C14	120.8
C10-C9-C14	119.3
C9-C10-F11	111.4
C9-C10-F12	112.1

### C=C(C)BC[SiH3]

bond	length (Å)
C1=C2	1.346
C2-C3	1.505
C2-B4	1.551
B4-C5	1.547
C5-Si6	1.881

angle	value (degrees)
C1-C2-C3	120.6
C1-C2-B4	117.8
C3-C2-B4	121.6
C2-B4-C5	122.9
B4-C5-Si6	108.0